Computed effects of one substituent (gas phase, 298.15 K, from a machine-learned potential, ±2 kJ/mol):

Bond dissociation enthalpy:

substituent: molecule, product, bond dissociation enthalpy (kJ/mol)
methylsulfonyl: CC(C)c1ccc2ccc(S(C)(=O)=O)nc2c1, CC(C)c1[c]c2nc(S(C)(=O)=O)ccc2cc1 + [H], 480
chloro: CC(C)c1ccc2ccc(Cl)nc2c1, CC(C)c1[c]c2nc(Cl)ccc2cc1 + [H], 481
hydroxy: CC(C)c1ccc2ccc(O)nc2c1, CC(C)c1[c]c2nc(O)ccc2cc1 + [H], 479
fluoro: CC(C)c1ccc2ccc(F)nc2c1, CC(C)c1[c]c2nc(F)ccc2cc1 + [H], 480
hydroxymethyl: CC(C)c1ccc2ccc(CO)nc2c1, CC(C)c1[c]c2nc(CO)ccc2cc1 + [H], 479
carboxy: CC(C)c1ccc2ccc(C(=O)O)nc2c1, CC(C)c1[c]c2nc(C(=O)O)ccc2cc1 + [H], 479
isopropyl: CC(C)c1ccc2ccc(C(C)C)nc2c1, CC(C)c1[c]c2nc(C(C)C)ccc2cc1 + [H], 480
methoxy: COc1ccc2ccc(C(C)C)cc2n1, COc1ccc2ccc(C(C)C)[c]c2n1 + [H], 479

dimethylamino: CN(C)CNC(=O)NCC(F)(F)F, CN(C)C[NH] + O=[C]NCC(F)(F)F, 412
hydroxymethyl: O=C(NCCO)NCC(F)(F)F, O=[C]NCC(F)(F)F + [NH]CCO, 400
ethynyl: C#CCNC(=O)NCC(F)(F)F, C#CC[NH] + O=[C]NCC(F)(F)F, 398
phenyl: O=C(NCc1ccccc1)NCC(F)(F)F, O=[C]NCC(F)(F)F + [NH]Cc1ccccc1, 402
acetyl: CC(=O)CNC(=O)NCC(F)(F)F, CC(=O)C[NH] + O=[C]NCC(F)(F)F, 405
cyclopropyl: O=C(NCC1CC1)NCC(F)(F)F, O=[C]NCC(F)(F)F + [NH]CC1CC1, 400
methyl: CCNC(=O)NCC(F)(F)F, CC[NH] + O=[C]NCC(F)(F)F, 400
methylsulfonyl: CS(=O)(=O)CNC(=O)NCC(F)(F)F, CS(=O)(=O)C[NH] + O=[C]NCC(F)(F)F, 409

Proton affinity:

substituent: molecule, product, proton affinity (kJ/mol)
amino: NCC(=O)OCC(F)(F)F, NCC(=[OH+])OCC(F)(F)F, 840
nitro: O=C(C[N+](=O)[O-])OCC(F)(F)F, O=[N+]([O-])CC(=[OH+])OCC(F)(F)F, 773
4-aminophenyl: Nc1ccc(CC(=O)OCC(F)(F)F)cc1, Nc1ccc(CC(=[OH+])OCC(F)(F)F)cc1, 843
methylsulfonyl: CS(=O)(=O)CC(=O)OCC(F)(F)F, CS(=O)(=O)CC(=[OH+])OCC(F)(F)F, 805
tert-butyl: CC(C)(C)CC(=O)OCC(F)(F)F, CC(C)(C)CC(=[OH+])OCC(F)(F)F, 812
hydroxy: O=C(CO)OCC(F)(F)F, OCC(=[OH+])OCC(F)(F)F, 797
fluoro: O=C(CF)OCC(F)(F)F, [OH+]=C(CF)OCC(F)(F)F, 771
carboxy: O=C(O)CC(=O)OCC(F)(F)F, O=C(O)CC(=[OH+])OCC(F)(F)F, 830